One bond to hydrogen stretched or pressed: calculated positions (Å) and forces (eV/Å, ±0.009); atoms in the order of the SMILES, hydrogens last

molecule	bond	relaxed length (Å)	length (Å)	force on H, away from its neighbour (eV/Å)	energy above the relaxed shape (eV)
[N-]=[N+]=NC(=O)CC(=O)NCCN	C10–H17	1.087	1.196	-2.688	0.162
CC(=O)C/C=C/C=C\C=C\C=O	C1–H14	1.089	0.959	6.393	0.367

**[N-]=[N+]=NC(=O)CC(=O)NCCN**

atom	x (Å)	y (Å)	z (Å)	Fx (eV/Å)	Fy (eV/Å)	Fz (eV/Å)
N1	-2.174	2.254	-3.771	-0.003	-0.001	-0.014
N2	-2.111	2.235	-2.652	0.005	0.002	-0.009
N3	-2.079	2.323	-1.400	0.002	-0.007	0.028
C4	-1.592	1.136	-0.807	0.024	-0.043	-0.051
O5	-1.239	0.166	-1.442	-0.021	0.044	0.031
C6	-1.589	1.224	0.695	-0.014	-0.004	0.026
C7	-0.309	0.660	1.306	0.029	0.058	0.016
O8	0.462	1.378	1.917	-0.054	-0.014	-0.031
N9	-0.137	-0.671	1.134	0.112	0.005	0.093
C10	1.133	-1.306	1.442	0.873	1.101	1.925
C11	2.101	-1.196	0.276	0.079	0.037	0.103
N12	1.503	-1.799	-0.914	-0.046	0.023	0.000
H13	-2.447	0.648	1.048	0.006	0.007	-0.001
H14	-1.699	2.254	1.016	0.007	-0.002	-0.001
H15	-0.711	-1.117	0.437	0.004	-0.007	0.005
H16	0.939	-2.353	1.660	0.018	0.009	0.068
H17	1.579	-0.771	2.414	-1.014	-1.197	-2.183
H18	2.379	-0.145	0.145	0.001	-0.005	-0.008
H19	3.007	-1.749	0.526	-0.025	0.019	-0.008
H20	2.206	-1.953	-1.623	0.000	-0.003	0.004
H21	0.818	-1.173	-1.320	0.016	-0.019	0.006

**CC(=O)C/C=C/C=C\C=C\C=O**

atom	x (Å)	y (Å)	z (Å)	Fx (eV/Å)	Fy (eV/Å)	Fz (eV/Å)
C1	-1.183	3.765	-2.583	5.196	1.539	2.754
C2	-0.265	2.575	-2.492	0.129	0.063	0.029
O3	0.893	2.624	-2.840	-0.016	-0.032	0.007
C4	-0.885	1.297	-1.951	-0.001	0.014	0.025
C5	0.119	0.239	-1.646	0.016	-0.017	-0.022
C6	0.197	-0.404	-0.472	-0.013	0.004	-0.001
C7	1.189	-1.428	-0.215	-0.015	0.005	0.026
C8	1.348	-2.126	0.931	0.007	0.014	-0.024
C9	0.550	-1.972	2.124	-0.006	-0.022	0.040
C10	0.744	-2.683	3.252	-0.005	0.037	-0.043
C11	-0.105	-2.463	4.420	-0.001	-0.032	0.039
O12	0.009	-3.060	5.470	-0.006	0.024	-0.034
H13	-0.696	4.568	-3.126	0.082	0.020	0.050
H14	-2.007	3.524	-3.010	-5.486	-1.611	-2.860
H15	-1.430	4.106	-1.576	0.107	0.017	0.025
H16	-1.586	0.952	-2.720	-0.015	-0.007	-0.012
H17	-1.493	1.532	-1.075	0.006	0.003	-0.008
H18	0.829	0.003	-2.431	-0.009	0.005	0.013
H19	-0.506	-0.149	0.313	0.009	-0.003	-0.006
H20	1.865	-1.641	-1.035	0.006	-0.004	-0.009
H21	2.140	-2.863	0.976	0.006	-0.007	0.002
H22	-0.253	-1.243	2.120	0.004	-0.002	0.002
H23	1.525	-3.428	3.335	0.006	-0.009	0.004
H24	-0.888	-1.693	4.290	0.000	0.003	0.001